Conformers of COc1ccc(/C=C\C=C\B(O)O)cc1 (calculated, gas phase, atoms numbered as in the SMILES, hydrogens last, ±0.1 kcal/mol):

| conformer | shape | energy above the lowest (kcal/mol) |
| --- | --- | --- |
| 1 | C1-O2-C3-C4 1°; C5-C6-C7-C8 -146°; C7-C8-C9-C10 -175°; C9-C10-B11-O12 -2°; C10-B11-O12-H25 180° | 0.00 |
| 2 | C1-O2-C3-C4 0°; C5-C6-C7-C8 -142°; C7-C8-C9-C10 -175°; C9-C10-B11-O12 2°; C10-B11-O12-H25 1° | 0.12 |
| 3 | C1-O2-C3-C4 -1°; C5-C6-C7-C8 143°; C7-C8-C9-C10 175°; C9-C10-B11-O12 179°; C10-B11-O12-H25 0° | 2.29 |